Bond lengths and angles (calculated, isolated molecules, atoms numbered as in the SMILES, hydrogens last):

C=CCNS(=O)(=O)c1cccc(C(C)C)c1:

bond: length (Å)
- C1=C2: 1.331
- C2-C3: 1.495
- C3-N4: 1.464
- N4-S5: 1.636
- S5=O6: 1.425
- S5=O7: 1.426
- S5-C8: 1.765
- C8:C9: 1.390
- C9:C10: 1.390
- C10:C11: 1.390
- C11:C12: 1.397
- C12-C13: 1.511
- C13-C14: 1.528
- C13-C15: 1.527
- C12:C16: 1.393
- C16:C8: 1.393

angle: value (degrees)
- C1-C2-C3: 123.1
- C2-C3-N4: 109.2
- C3-N4-S5: 119.0
- N4-S5-O6: 105.7
- N4-S5-O7: 106.6
- N4-S5-C8: 105.8
- O6-S5-O7: 122.4
- O6-S5-C8: 107.9
- O7-S5-C8: 107.4
- S5-C8-C9: 119.3
- S5-C8-C16: 119.4
- C9-C8-C16: 121.3
- C8-C9-C10: 118.6
- C9-C10-C11: 120.3

CS(=O)(=O)CNC(=O)[C@H](N)C1CC1:

bond: length (Å)
- C1-S2: 1.764
- S2=O3: 1.434
- S2=O4: 1.436
- S2-C5: 1.800
- C5-N6: 1.424
- N6-C7: 1.354
- C7=O8: 1.221
- C7-C9: 1.527
- C9-N10: 1.465
- C9-C11: 1.514
- C11-C12: 1.498
- C12-C13: 1.506
- C13-C11: 1.504

angle: value (degrees)
- C1-S2-O3: 108.5
- C1-S2-O4: 108.3
- C1-S2-C5: 104.9
- O3-S2-O4: 120.5
- O3-S2-C5: 106.1
- O4-S2-C5: 107.5
- S2-C5-N6: 113.5
- C5-N6-C7: 121.8
- N6-C7-O8: 123.2
- N6-C7-C9: 114.6
- O8-C7-C9: 122.2
- C7-C9-N10: 110.4
- C7-C9-C11: 111.6
- N10-C9-C11: 108.8

O=C(O)[C@H](c1ccccc1)[C@@H]1CO1:

bond: length (Å)
- O1=C2: 1.204
- C2-O3: 1.345
- C2-C4: 1.509
- C4-C5: 1.516
- C5:C6: 1.395
- C6:C7: 1.390
- C7:C8: 1.391
- C8:C9: 1.390
- C9:C10: 1.390
- C4-C11: 1.509
- C11-C12: 1.459
- C12-O13: 1.434
- C10:C5: 1.392
- O13-C11: 1.424

angle: value (degrees)
- O1-C2-O3: 122.9
- O1-C2-C4: 125.1
- O3-C2-C4: 111.9
- C2-C4-C5: 110.1
- C2-C4-C11: 109.9
- C5-C4-C11: 111.1
- C4-C5-C6: 121.0
- C4-C5-C10: 119.7
- C6-C5-C10: 119.3
- C5-C6-C7: 120.2
- C6-C7-C8: 120.2
- C7-C8-C9: 119.7
- C8-C9-C10: 120.1
- C9-C10-C5: 120.4

CC(=S)OCc1ccc(C(F)(F)F)cc1:

bond: length (Å)
- C1-C2: 1.496
- C2=S3: 1.629
- C2-O4: 1.337
- O4-C5: 1.437
- C5-C6: 1.502
- C6:C7: 1.390
- C7:C8: 1.390
- C8:C9: 1.389
- C9-C10: 1.500
- C10-F11: 1.337
- C10-F12: 1.338
- C10-F13: 1.341
- C9:C14: 1.392
- C14:C15: 1.387
- C15:C6: 1.394

angle: value (degrees)
- C1-C2-S3: 124.9
- C1-C2-O4: 109.4
- S3-C2-O4: 125.7
- C2-O4-C5: 118.6
- O4-C5-C6: 111.5
- C5-C6-C7: 120.7
- C5-C6-C15: 119.9
- C7-C6-C15: 119.5
- C6-C7-C8: 120.5
- C7-C8-C9: 119.6
- C8-C9-C10: 120.0
- C8-C9-C14: 120.5
- C10-C9-C14: 119.5
- C9-C10-F11: 112.1

C=C[C@H](N/C=C\CF)c1ccco1:

bond: length (Å)
- C1=C2: 1.330
- C2-C3: 1.508
- C3-N4: 1.446
- N4-C5: 1.381
- C5=C6: 1.342
- C6-C7: 1.486
- C7-F8: 1.411
- C3-C9: 1.501
- C9:C10: 1.356
- C10:C11: 1.435
- C11:C12: 1.353
- C12:O13: 1.364
- O13:C9: 1.362

angle: value (degrees)
- C1-C2-C3: 124.8
- C2-C3-N4: 112.0
- C2-C3-C9: 110.6
- N4-C3-C9: 110.9
- C3-N4-C5: 118.3
- N4-C5-C6: 125.2
- C5-C6-C7: 121.9
- C6-C7-F8: 110.9
- C3-C9-C10: 132.6
- C3-C9-O13: 116.8
- C10-C9-O13: 110.6
- C9-C10-C11: 106.0
- C10-C11-C12: 106.3
- C11-C12-O13: 110.5

N#CNS(=O)(=O)c1nnccc1C(N)=O:

bond: length (Å)
- N1#C2: 1.158
- C2-N3: 1.349
- N3-S4: 1.662
- S4=O5: 1.410
- S4=O6: 1.422
- S4-C7: 1.790
- C7:N8: 1.321
- N8:N9: 1.334
- N9:C10: 1.328
- C10:C11: 1.395
- C11:C12: 1.378
- C12-C13: 1.504
- C13-N14: 1.347
- C13=O15: 1.220
- C12:C7: 1.404

angle: value (degrees)
- N1-C2-N3: 178.6
- C2-N3-S4: 119.2
- N3-S4-O5: 107.7
- N3-S4-O6: 105.1
- N3-S4-C7: 103.2
- O5-S4-O6: 123.8
- O5-S4-C7: 109.9
- O6-S4-C7: 105.2
- S4-C7-N8: 115.2
- S4-C7-C12: 120.2
- N8-C7-C12: 124.6
- C7-N8-N9: 119.7
- N8-N9-C10: 118.8
- N9-C10-C11: 123.9